Conformers (calculated, gas phase, atoms numbered as in the SMILES, hydrogens last, ±0.4 kJ/mol)

COc1ccc(C[C@@H](O)[C@H](O)CF)cc1:

conformer: shape, relative energy (kJ/mol)
- 1: C1-O2-C3-C4 1°; C5-C6-C7-C8 102°; C6-C7-C8-O9 174°; C7-C8-O9-H24 72°; C7-C8-C10-O11 -65°, 0.0
- 2: C1-O2-C3-C4 -180°; C5-C6-C7-C8 -77°; C6-C7-C8-O9 175°; C7-C8-O9-H24 -176°; C7-C8-C10-O11 -69°; hydrogen bond O11-H···O9 2.16 Å, 0.6
- 3: C1-O2-C3-C4 -2°; C5-C6-C7-C8 79°; C6-C7-C8-O9 -68°; C7-C8-O9-H24 90°; C7-C8-C10-O11 -82°; hydrogen bond O9-H···O11 2.11 Å, 3.8
- 4: C1-O2-C3-C4 178°; C5-C6-C7-C8 81°; C6-C7-C8-O9 59°; C7-C8-O9-H24 -54°; C7-C8-C10-O11 -175°; hydrogen bond O11-H···O9 2.12 Å, 4.1
- 5: C1-O2-C3-C4 0°; C5-C6-C7-C8 83°; C6-C7-C8-O9 59°; C7-C8-O9-H24 -55°; C7-C8-C10-O11 -176°; hydrogen bond O11-H···O9 2.12 Å, 4.6

CC(C)[C@@]12NCN[C@@H]1CCCCN2CN:

- 1: C1-C2-C4-N5 67°; C12-N13-C14-N15 -122°; N13-C14-N15-H38 -59°, 0.0
- 2: C1-C2-C4-N5 -49°; C12-N13-C14-N15 -67°; N13-C14-N15-H38 174°, 1.9
- 3: C1-C2-C4-N5 -48°; C12-N13-C14-N15 71°; N13-C14-N15-H38 67°, 4.9
- 4: C1-C2-C4-N5 -66°; C12-N13-C14-N15 -112°; N13-C14-N15-H38 171°, 5.2
- 5: C1-C2-C4-N5 -62°; C12-N13-C14-N15 85°; N13-C14-N15-H38 -166°, 9.0

CC(C)[C@@]12NCN[C@H]1CCCCN2CN:

- 1: C1-C2-C4-N5 69°; C12-N13-C14-N15 81°; N13-C14-N15-H38 52°, 0.0
- 2: C1-C2-C4-N5 70°; C12-N13-C14-N15 -126°; N13-C14-N15-H38 59°; hydrogen bond N5-H···N15 2.09 Å, 2.5
- 3: C1-C2-C4-N5 69°; C12-N13-C14-N15 -79°; N13-C14-N15-H38 176°, 5.6
- 4: C1-C2-C4-N5 70°; C12-N13-C14-N15 -69°; N13-C14-N15-H38 -93°, 7.7
- 5: C1-C2-C4-N5 71°; C12-N13-C14-N15 -78°; N13-C14-N15-H38 175°, 11.9

F[C@@H]1CCC[C@@H](C2CC2)C1:

- 1: C5-C6-C7-C8 -154°; F1 on C2 axial; C7 on C6 equatorial, 0.0
- 2: C5-C6-C7-C8 -84°; F1 on C2 equatorial; C7 on C6 axial, 6.2
- 3: C5-C6-C7-C8 77°; F1 on C2 axial; C7 on C6 equatorial, 7.8
- 4: C5-C6-C7-C8 -5°; F1 on C2 equatorial; C7 on C6 axial, 18.9
- 5: C5-C6-C7-C8 -156°, 25.3

C=CCCOC(=O)OCCF:

- 1: C1-C2-C3-C4 117°; C2-C3-C4-O5 -64°; C3-C4-O5-C6 98°; C4-O5-C6-O7 5°; O5-C6-O8-C9 180°, 0.0
- 2: C1-C2-C3-C4 115°; C2-C3-C4-O5 174°; C3-C4-O5-C6 83°; C4-O5-C6-O7 3°; O5-C6-O8-C9 -179°, 0.6
- 3: C1-C2-C3-C4 116°; C2-C3-C4-O5 174°; C3-C4-O5-C6 83°; C4-O5-C6-O7 1°; O5-C6-O8-C9 -179°, 0.6
- 4: C1-C2-C3-C4 -117°; C2-C3-C4-O5 -178°; C3-C4-O5-C6 180°; C4-O5-C6-O7 -1°; O5-C6-O8-C9 -180°, 1.0
- 5: C1-C2-C3-C4 114°; C2-C3-C4-O5 180°; C3-C4-O5-C6 -82°; C4-O5-C6-O7 -2°; O5-C6-O8-C9 -180°, 1.2

CCOc1nnsc1OC(F)(F)F:

- 1: C1-C2-O3-C4 180°; C2-O3-C4-N5 0°; S7-C8-O9-C10 -87°; C8-O9-C10-F11 63°, 0.0
- 2: C1-C2-O3-C4 180°; C2-O3-C4-N5 1°; S7-C8-O9-C10 2°; C8-O9-C10-F11 60°, 5.4
- 3: C1-C2-O3-C4 77°; C2-O3-C4-N5 5°; S7-C8-O9-C10 -1°; C8-O9-C10-F11 -60°, 6.7